Computed forces (±0.009 eV/Å), one bond to hydrogen stretched or pressed. Atoms in the order of the SMILES, hydrogens last

molecule                      bond     relaxed length (Å)  length (Å)  force on H, away from its neighbour (eV/Å)  energy above the relaxed shape (eV)
CS[C@@H](O)/C=C/c1cccs1       C10–H21  1.08                1.29        -4.33                                       0.57
C[S@@](=O)[C@@H]1N[C@@H]1CCO  C4–H13   1.09                1.30        -3.97                                       0.53